**Geometry and vibrations (calculated, isolated molecules, Å, at the energy minimum)**

**c1ncnc(SC[C@H]2CC[C@@H]3O[C@H]23)n1, C9H11N3OS**

Frequencies (harmonic, cm-1): 34, 46, 64, 114, 138, 171, 233, 271, 301, 353, 381, 416, 452, 480, 511, 669, 686, 699, 764, 777, 808, 815, 832, 848, 865, 915, 956, 980, 988, 998, 1032, 1044, 1045, 1062, 1101, 1143, 1153, 1179, 1185, 1210, 1228, 1246, 1255, 1269, 1279, 1315, 1321, 1341, 1359, 1384, 1422, 1429, 1444, 1451, 1488, 1502, 1564, 1602, 3046, 3053, 3075, 3090, 3103, 3126, 3132, 3170, 3182, 3188, 3193
Zero-point energy: 124.3 kcal/mol
Entropy at 298.15 K (vibrations below 60 cm^-1 counted as 60): 458.9 J/(mol K)
Rotational constants (GHz): 1.569, 0.315, 0.298

25
c1ncnc(SC[C@H]2CC[C@@H]3O[C@H]23)n1
C -0.001 -0.755 3.562
N -0.688 -0.244 4.577
C -1.816 0.367 4.205
N -2.267 0.498 2.966
C -1.480 -0.058 2.034
S -2.078 0.105 0.406
C -0.763 -0.700 -0.538
C 0.487 0.151 -0.738
C 1.549 -0.611 -1.558
C 1.265 -0.274 -3.033
C 0.639 1.094 -2.968
O 1.357 1.994 -2.112
C 0.183 1.352 -1.602
N -0.335 -0.700 2.273
H 0.924 -1.265 3.799
H -2.421 0.801 4.991
H -0.515 -1.631 -0.035
H -1.228 -0.937 -1.498
H 0.876 0.440 0.238
H 1.518 -1.682 -1.362
H 2.536 -0.250 -1.285
H 0.550 -0.970 -3.477
H 2.168 -0.291 -3.642
H 0.182 1.553 -3.834
H -0.641 2.013 -1.368

**O=C(Cl)CC(=O)c1ccccc1, C9H7ClO2**

Frequencies (harmonic, cm-1): 23, 43, 77, 110, 160, 210, 338, 355, 409, 431, 448, 470, 532, 582, 623, 643, 699, 715, 756, 804, 866, 946, 960, 1002, 1016, 1017, 1034, 1049, 1078, 1108, 1177, 1194, 1206, 1288, 1312, 1334, 1359, 1460, 1484, 1532, 1630, 1648, 1745, 1834, 3075, 3142, 3186, 3196, 3203, 3211, 3216
Zero-point energy: 87.1 kcal/mol
Entropy at 298.15 K (vibrations below 60 cm^-1 counted as 60): 432.0 J/(mol K)
Rotational constants (GHz): 1.362, 0.552, 0.481

19
O=C(Cl)CC(=O)c1ccccc1
O 1.842 -0.334 2.789
C 0.991 -1.046 2.371
Cl -0.550 -1.232 3.236
C 1.050 -1.886 1.123
C -0.102 -1.628 0.152
O -0.845 -2.536 -0.146
C -0.262 -0.262 -0.414
C 0.683 0.745 -0.212
C 0.485 2.006 -0.763
C -0.655 2.266 -1.512
C -1.601 1.263 -1.718
C -1.405 0.004 -1.174
H 0.980 -2.933 1.412
H 2.010 -1.696 0.645
H 1.575 0.561 0.370
H 1.220 2.782 -0.604
H -0.809 3.249 -1.935
H -2.487 1.467 -2.301
H -2.123 -0.789 -1.321

**C=C[C@H]1C[C@]2(P(C)C)OCCC[C@]2(Cl)CO1, C12H20ClO2P**

Frequencies (harmonic, cm-1): 68, 86, 91, 118, 137, 150, 160, 186, 197, 216, 223, 246, 254, 276, 292, 305, 332, 354, 369, 382, 413, 450, 461, 487, 543, 559, 598, 671, 689, 694, 723, 799, 834, 843, 859, 871, 887, 898, 910, 941, 947, 958, 970, 997, 1003, 1016, 1026, 1041, 1055, 1085, 1106, 1119, 1151, 1177, 1190, 1222, 1239, 1244, 1288, 1301, 1316, 1317, 1321, 1332, 1334, 1365, 1367, 1383, 1390, 1410, 1416, 1445, 1463, 1466, 1476, 1483, 1484, 1487, 1493, 1510, 1516, 1692, 2996, 3032, 3035, 3036, 3044, 3049, 3054, 3072, 3091, 3100, 3103, 3106, 3109, 3113, 3113, 3142, 3142, 3155, 3158, 3248
Zero-point energy: 191.7 kcal/mol
Entropy at 298.15 K (vibrations below 60 cm^-1 counted as 60): 535.2 J/(mol K)
Rotational constants (GHz): 0.561, 0.385, 0.365

36
C=C[C@H]1C[C@]2(P(C)C)OCCC[C@]2(Cl)CO1
C 2.449 2.554 2.332
C 2.067 1.280 2.282
C 1.657 0.558 1.032
C 0.280 -0.109 1.221
C -0.353 -0.381 -0.135
P -1.909 -1.479 -0.106
C -1.085 -3.085 0.237
C -2.597 -1.199 1.577
O 0.659 -1.097 -0.848
C 0.486 -1.224 -2.251
C 0.442 0.139 -2.904
C -0.740 0.898 -2.320
C -0.624 1.001 -0.804
Cl -2.207 1.660 -0.219
C 0.433 2.023 -0.333
O 1.680 1.411 -0.107
H 2.501 3.152 1.433
H 2.726 3.016 3.268
H 2.031 0.689 3.191
H 2.383 -0.223 0.809
H -0.383 0.534 1.801
H 0.417 -1.035 1.779
H -1.867 -3.801 0.495
H -0.375 -3.030 1.062
H -0.567 -3.448 -0.646
H -1.865 -1.370 2.366
H -3.415 -1.909 1.706
H -3.003 -0.195 1.668
H 1.336 -1.813 -2.588
H -0.433 -1.778 -2.477
H 0.322 0.034 -3.984
H 1.380 0.660 -2.711
H -0.826 1.904 -2.731
H -1.661 0.364 -2.559
H 0.584 2.778 -1.105
H 0.078 2.522 0.571

**C=C[C@H]1C[C@]2(P(C)C)OCCC[C@@]2(Cl)CO1, C12H20ClO2P**

Frequencies (harmonic, cm-1): 74, 76, 109, 126, 148, 155, 176, 197, 201, 222, 244, 254, 268, 272, 291, 304, 322, 337, 343, 381, 420, 437, 456, 517, 533, 593, 608, 638, 675, 694, 706, 726, 807, 842, 860, 875, 892, 894, 912, 916, 945, 960, 973, 1005, 1017, 1024, 1045, 1052, 1067, 1103, 1122, 1128, 1157, 1163, 1178, 1216, 1236, 1246, 1263, 1304, 1313, 1320, 1327, 1331, 1339, 1368, 1377, 1391, 1400, 1412, 1418, 1451, 1458, 1465, 1470, 1476, 1479, 1489, 1496, 1506, 1509, 1696, 3017, 3023, 3033, 3035, 3036, 3045, 3059, 3059, 3068, 3094, 3106, 3107, 3116, 3117, 3118, 3148, 3151, 3157, 3164, 3255
Zero-point energy: 191.7 kcal/mol
Entropy at 298.15 K (vibrations below 60 cm^-1 counted as 60): 530.7 J/(mol K)
Rotational constants (GHz): 0.607, 0.442, 0.325

36
C=C[C@H]1C[C@]2(P(C)C)OCCC[C@@]2(Cl)CO1
C 0.434 4.052 -0.562
C -0.424 3.318 0.143
C -0.119 1.997 0.772
C -1.110 0.914 0.286
C -0.466 -0.470 0.232
P 0.274 -0.905 -1.498
C 0.841 0.678 -2.232
C -1.318 -1.044 -2.403
O -1.499 -1.419 0.477
C -1.056 -2.776 0.544
C 0.010 -2.994 1.605
C 1.153 -1.998 1.434
C 0.604 -0.582 1.327
Cl -0.178 -0.231 2.945
C 1.689 0.462 1.092
O 1.223 1.645 0.471
H 1.450 3.722 -0.719
H 0.131 4.997 -0.988
H -1.441 3.664 0.296
H -0.225 2.103 1.855
H -1.948 0.855 0.982
H -1.514 1.182 -0.689
H 0.138 1.501 -2.111
H 0.963 0.472 -3.298
H 1.802 0.979 -1.827
H -1.080 -1.182 -3.457
H -1.938 -0.153 -2.299
H -1.885 -1.905 -2.059
H -0.678 -3.095 -0.432
H -1.952 -3.351 0.767
H 0.386 -4.014 1.522
H -0.432 -2.880 2.594
H 1.699 -2.214 0.514
H 1.853 -2.055 2.268
H 2.428 0.038 0.406
H 2.185 0.688 2.039

**C=C[C@H]1C[C@@]2(P(C)C)OCCC[C@@]2(Cl)CO1, C12H20ClO2P**

Frequencies (harmonic, cm-1): 63, 85, 89, 105, 148, 160, 170, 176, 191, 197, 225, 237, 257, 263, 274, 305, 324, 350, 363, 386, 407, 429, 470, 505, 533, 564, 601, 640, 693, 696, 724, 739, 814, 837, 866, 876, 883, 910, 916, 945, 948, 964, 968, 988, 1012, 1018, 1032, 1039, 1072, 1100, 1117, 1130, 1133, 1176, 1194, 1219, 1241, 1268, 1276, 1297, 1308, 1317, 1321, 1334, 1340, 1370, 1380, 1387, 1396, 1408, 1415, 1447, 1462, 1466, 1472, 1480, 1487, 1491, 1493, 1509, 1511, 1696, 3007, 3010, 3013, 3033, 3034, 3047, 3049, 3054, 3091, 3099, 3103, 3104, 3110, 3110, 3114, 3140, 3147, 3155, 3164, 3256
Zero-point energy: 191.5 kcal/mol
Entropy at 298.15 K (vibrations below 60 cm^-1 counted as 60): 538.5 J/(mol K)
Rotational constants (GHz): 0.562, 0.396, 0.346

36
C=C[C@H]1C[C@@]2(P(C)C)OCCC[C@@]2(Cl)CO1
C -3.901 2.029 -0.158
C -3.307 0.846 -0.287
C -2.005 0.466 0.349
C -0.960 0.171 -0.718
C 0.422 -0.207 -0.162
P 0.867 -2.054 -0.227
C 0.966 -2.226 -2.053
C -0.743 -2.908 0.018
O 1.307 0.486 -1.058
C 2.687 0.496 -0.719
C 2.888 1.260 0.568
C 2.070 0.575 1.652
C 0.602 0.389 1.264
Cl -0.078 -0.718 2.526
C -0.187 1.687 1.338
O -1.584 1.513 1.214
H -4.842 2.231 -0.649
H -3.458 2.807 0.446
H -3.766 0.066 -0.884
H -2.171 -0.435 0.950
H -1.340 -0.596 -1.392
H -0.823 1.074 -1.315
H 0.098 -1.808 -2.565
H 1.861 -1.742 -2.435
H 1.028 -3.290 -2.280
H -1.081 -2.809 1.045
H -1.523 -2.561 -0.660
H -0.565 -3.965 -0.181
H 3.184 0.970 -1.562
H 3.070 -0.525 -0.617
H 2.578 2.296 0.425
H 3.942 1.264 0.849
H 2.106 1.120 2.596
H 2.489 -0.416 1.833
H -0.024 2.168 2.302
H 0.191 2.344 0.547